Calculated geometry and vibrations of OCc1ncc(B(O)O)c(Sc2ccncc2B(O)O)n1, C10H11B2N3O5S (gas phase, Å, at the energy minimum):

Harmonic vibrations (cm^-1): 22, 36, 54, 66, 76, 83, 104, 109, 126, 153, 166, 186, 224, 237, 257, 276, 313, 324, 354, 389, 405, 417, 425, 476, 486, 505, 518, 532, 554, 559, 580, 590, 618, 634, 649, 684, 698, 706, 736, 765, 780, 784, 848, 898, 959, 994, 999, 1000, 1018, 1028, 1048, 1052, 1061, 1092, 1101, 1127, 1152, 1190, 1202, 1217, 1239, 1261, 1291, 1298, 1317, 1349, 1376, 1383, 1409, 1432, 1444, 1449, 1492, 1506, 1513, 1571, 1585, 1615, 1616, 3022, 3055, 3147, 3178, 3195, 3204, 3725, 3803, 3849, 3860, 3885
Zero-point energy: 602 kJ/mol
Entropy at 298.15 K (vibrations below 60 cm^-1 counted as 60): 604.9 J/(mol K)
Rotational constants (GHz): 0.363, 0.241, 0.169

32
C10H11B2N3O5S
O -1.631 -1.902 -2.048
O 3.001 2.841 0.951
B 3.300 1.521 1.065
S 0.481 1.826 -0.491
O 0.225 -4.068 1.665
O 0.077 -0.436 -2.689
C 0.632 -1.805 0.924
H 1.119 -3.812 1.924
O 4.577 1.169 1.372
C -1.266 1.634 -0.701
H 3.595 -1.017 1.938
H -1.625 3.471 0.364
N 0.188 -0.696 0.325
C 1.000 0.352 0.329
C -3.251 0.635 -1.523
B -1.091 -0.645 -2.027
C -2.062 2.654 -0.191
N -4.038 1.608 -1.055
C -0.295 -2.989 0.939
H -4.075 3.382 -0.018
N 1.820 -1.965 1.491
H -2.433 -1.982 -1.532
H 0.426 -1.252 -3.055
C 2.279 0.332 0.922
H -3.769 -0.152 -2.061
C -3.435 2.599 -0.401
H -1.247 -2.668 1.370
H -0.488 -3.275 -0.099
C -1.859 0.574 -1.399
H 5.141 1.938 1.482
H 2.079 3.025 0.756
C 2.625 -0.896 1.475